Enthalpies of isomers, computed (isolated molecules, 298.15 K)

**C12H13N3O (±0.3 kcal/mol)**

| isomer | relative enthalpy (kcal/mol) |
| --- | --- |
| CCO/N=C\c1ccc(C)c2nccnc12 | 1.8 |
| CCO/N=C/c1ccc(C)c2nccnc12 | 0.0 |

**C12H7N3O3 (±0.8 kcal/mol)**

| isomer | relative enthalpy (kcal/mol) |
| --- | --- |
| C#C/C=C\c1cnnc2c(O)ccc([N+](=O)[O-])c12 | 121.2 |
| O=C(Oc1cncc2ccccc12)c1cnno1 | 30.2 |
| C=Cc1cc(OC(=O)c2ccncn2)oc1C#N | 27.9 |
| O=C(Oc1ncco1)c1cccc2cncnc12 | 0.0 |